Conformers (calculated, isolated molecules, atoms numbered as in the SMILES, hydrogens last, machine-learned potential, ±0.1 kcal/mol)

**O=C(O)[C@@H]1C[C@@H]2NCN([C@H](O)N3CCCCC3)[C@H]2C1**

| conformer | shape | relative energy (kcal/mol) |
| --- | --- | --- |
| 1 | O1-C2-O3-H20 -1°; O1-C2-C4-C5 107°; C8-N9-C10-O11 -176°; N9-C10-O11-H29 88°; N9-C10-N12-C13 63°; C10 on N12 equatorial | 0.00 |
| 2 | O1-C2-O3-H20 -1°; O1-C2-C4-C5 102°; C8-N9-C10-O11 -168°; N9-C10-O11-H29 -167°; N9-C10-N12-C13 -90°; C10 on N12 equatorial | 1.54 |
| 3 | O1-C2-O3-H20 0°; O1-C2-C4-C5 -109°; C8-N9-C10-O11 -175°; N9-C10-O11-H29 -46°; N9-C10-N12-C13 -163°; C10 on N12 axial | 1.83 |
| 4 | O1-C2-O3-H20 0°; O1-C2-C4-C5 -114°; C8-N9-C10-O11 -169°; N9-C10-O11-H29 -163°; N9-C10-N12-C13 -91°; C10 on N12 equatorial | 1.95 |
| 5 | O1-C2-O3-H20 -1°; O1-C2-C4-C5 109°; C8-N9-C10-O11 78°; N9-C10-O11-H29 39°; N9-C10-N12-C13 98°; C10 on N12 equatorial | 3.13 |

**N[C@@H]1C[C@@H](OCc2c[nH]nn2)[C@@H](NC(=O)Nc2ncno2)S1**

| conformer | shape | relative energy (kcal/mol) |
| --- | --- | --- |
| 1 | H23-N1-C2-C3 67°; C3-C4-O5-C6 -77°; C4-O5-C6-C7 -165°; O5-C6-C7-C8 -4°; C4-C12-N13-C14 -154° | 0.00 |
| 2 | H23-N1-C2-C3 69°; C3-C4-O5-C6 -117°; C4-O5-C6-C7 -75°; O5-C6-C7-C8 114°; C4-C12-N13-C14 -144°; hydrogen bond N16-H···N10 2.29 Å | 2.64 |
| 3 | H23-N1-C2-C3 59°; C3-C4-O5-C6 -163°; C4-O5-C6-C7 -79°; O5-C6-C7-C8 111°; C4-C12-N13-C14 -147° | 2.87 |
| 4 | H23-N1-C2-C3 63°; C3-C4-O5-C6 -148°; C4-O5-C6-C7 -167°; O5-C6-C7-C8 100°; C4-C12-N13-C14 -83° | 3.69 |
| 5 | H23-N1-C2-C3 -177°; C3-C4-O5-C6 -152°; C4-O5-C6-C7 -66°; O5-C6-C7-C8 -78°; C4-C12-N13-C14 -140° | 3.71 |

**N[C@@H]1C[C@H](OCc2c[nH]nn2)[C@H](NC(=O)Nc2ncno2)S1**

| conformer | shape | relative energy (kcal/mol) |
| --- | --- | --- |
| 1 | H23-N1-C2-C3 -177°; C3-C4-O5-C6 89°; C4-O5-C6-C7 85°; O5-C6-C7-C8 -88°; C4-C12-N13-C14 155°; hydrogen bond N1-H···O5 2.27 Å; hydrogen bond N13-H···N18 1.98 Å | 0.00 |
| 2 | H23-N1-C2-C3 177°; C3-C4-O5-C6 142°; C4-O5-C6-C7 153°; O5-C6-C7-C8 87°; C4-C12-N13-C14 82°; hydrogen bond N1-H···O5 2.21 Å | 1.75 |
| 3 | H23-N1-C2-C3 -174°; C3-C4-O5-C6 110°; C4-O5-C6-C7 67°; O5-C6-C7-C8 42°; C4-C12-N13-C14 96° | 2.81 |
| 4 | H23-N1-C2-C3 -68°; C3-C4-O5-C6 165°; C4-O5-C6-C7 -62°; O5-C6-C7-C8 114°; C4-C12-N13-C14 99°; hydrogen bond N13-H···N18 1.98 Å | 3.20 |
| 5 | H23-N1-C2-C3 -79°; C3-C4-O5-C6 79°; C4-O5-C6-C7 -169°; O5-C6-C7-C8 41°; C4-C12-N13-C14 156°; hydrogen bond N13-H···N18 1.99 Å | 4.56 |

**CO/C=C/[C@@H]1C[C@@H]1N(C)C**

| conformer | shape | relative energy (kcal/mol) |
| --- | --- | --- |
| 1 | C1-O2-C3-C4 0°; C3-C4-C5-C6 -143°; C6-C7-N8-C9 82° | 0.00 |
| 2 | C1-O2-C3-C4 1°; C3-C4-C5-C6 20°; C6-C7-N8-C9 83° | 2.43 |
| 3 | C1-O2-C3-C4 160°; C3-C4-C5-C6 -142°; C6-C7-N8-C9 83° | 2.48 |

**CO/C=C/[C@@H]1C[C@H]1N(C)C**

| conformer | shape | relative energy (kcal/mol) |
| --- | --- | --- |
| 1 | C1-O2-C3-C4 1°; C3-C4-C5-C6 -145°; C6-C7-N8-C9 153° | 0.00 |
| 2 | C1-O2-C3-C4 -1°; C3-C4-C5-C6 104°; C6-C7-N8-C9 153° | 0.57 |
| 3 | C1-O2-C3-C4 163°; C3-C4-C5-C6 -25°; C6-C7-N8-C9 153° | 2.46 |
| 4 | C1-O2-C3-C4 -178°; C3-C4-C5-C6 102°; C6-C7-N8-C9 153° | 2.79 |

**CO/C=C\[C@@H]1C[C@@H]1N(C)C**

| conformer | shape | relative energy (kcal/mol) |
| --- | --- | --- |
| 1 | C1-O2-C3-C4 -173°; C3-C4-C5-C6 -142°; C6-C7-N8-C9 83° | 0.00 |
| 2 | C1-O2-C3-C4 165°; C3-C4-C5-C6 -145°; C6-C7-N8-C9 -154° | 0.00 |
| 3 | C1-O2-C3-C4 -163°; C3-C4-C5-C6 -142°; C6-C7-N8-C9 83° | 0.03 |